# Bond lengths and angles, computed (gas phase, atoms numbered as in the SMILES, hydrogens last)

## CC[C@H](Br)CC=O

bond: length (Å)
C1-C2: 1.519
C2-C3: 1.517
C3-Br4: 1.963
C3-C5: 1.515
C5-C6: 1.506
C6=O7: 1.207

angle: value (degrees)
C1-C2-C3: 113.8
C2-C3-Br4: 110.0
C2-C3-C5: 113.2
Br4-C3-C5: 107.8
C3-C5-C6: 113.2
C5-C6-O7: 124.6

## CC[C@H](CC=O)C(N)=O

bond: length (Å)
C1-C2: 1.521
C2-C3: 1.525
C3-C4: 1.526
C4-C5: 1.501
C5=O6: 1.210
C3-C7: 1.526
C7-N8: 1.359
C7=O9: 1.218

angle: value (degrees)
C1-C2-C3: 112.7
C2-C3-C4: 111.0
C2-C3-C7: 110.0
C4-C3-C7: 108.9
C3-C4-C5: 114.9
C4-C5-O6: 124.7
C3-C7-N8: 115.4
C3-C7-O9: 121.7
N8-C7-O9: 122.9

## CC[C@H](CC=O)Cc1ccc(Cl)cc1

bond: length (Å)
C1-C2: 1.523
C2-C3: 1.527
C3-C4: 1.522
C4-C5: 1.504
C5=O6: 1.208
C3-C7: 1.537
C7-C8: 1.503
C8:C9: 1.397
C9:C10: 1.388
C10:C11: 1.389
C11-Cl12: 1.733
C11:C13: 1.386
C13:C14: 1.391
C14:C8: 1.393

angle: value (degrees)
C1-C2-C3: 114.1
C2-C3-C4: 111.9
C2-C3-C7: 110.8
C4-C3-C7: 109.8
C3-C4-C5: 114.3
C4-C5-O6: 124.6
C3-C7-C8: 112.8
C7-C8-C9: 119.7
C7-C8-C14: 121.9
C9-C8-C14: 118.4
C8-C9-C10: 121.2
C9-C10-C11: 119.1
C10-C11-Cl12: 119.5
C10-C11-C13: 121.0

## CC[C@H](CC=O)Cc1ccncc1

bond: length (Å)
C1-C2: 1.523
C2-C3: 1.527
C3-C4: 1.521
C4-C5: 1.504
C5=O6: 1.208
C3-C7: 1.537
C7-C8: 1.501
C8:C9: 1.390
C9:C10: 1.391
C10:N11: 1.334
N11:C12: 1.337
C12:C13: 1.388
C13:C8: 1.394

angle: value (degrees)
C1-C2-C3: 114.1
C2-C3-C4: 111.9
C2-C3-C7: 110.8
C4-C3-C7: 109.9
C3-C4-C5: 114.3
C4-C5-O6: 124.6
C3-C7-C8: 112.4
C7-C8-C9: 122.6
C7-C8-C13: 120.3
C9-C8-C13: 117.0
C8-C9-C10: 119.4
C9-C10-N11: 123.9
C10-N11-C12: 116.5
N11-C12-C13: 123.9

## CC[C@H](CC=O)N(C)C

bond: length (Å)
C1-C2: 1.520
C2-C3: 1.530
C3-C4: 1.542
C4-C5: 1.499
C5=O6: 1.208
C3-N7: 1.460
N7-C8: 1.451
N7-C9: 1.451

angle: value (degrees)
C1-C2-C3: 113.4
C2-C3-C4: 109.1
C2-C3-N7: 111.0
C4-C3-N7: 115.6
C3-C4-C5: 114.5
C4-C5-O6: 124.7
C3-N7-C8: 114.5
C3-N7-C9: 114.0
C8-N7-C9: 110.7

## CC[C@H](CC=O)[N+](=O)[O-]

bond: length (Å)
C1-C2: 1.521
C2-C3: 1.520
C3-C4: 1.518
C4-C5: 1.505
C5=O6: 1.206
C3-N7: 1.504
N7=O8: 1.223
N7-O9: 1.220

angle: value (degrees)
C1-C2-C3: 112.8
C2-C3-C4: 113.5
C2-C3-N7: 108.5
C4-C3-N7: 107.8
C3-C4-C5: 112.5
C4-C5-O6: 124.3
C3-N7-O8: 117.0
C3-N7-O9: 117.8
O8-N7-O9: 125.2